# Bond dissociation enthalpies, calculated (isolated molecules, 298.15 K, some bonds left out, from a machine-learned potential, ±0.5 kcal/mol)

## CP(C)C(=O)C=CC(O)[SiH3]

bond: radicals formed; bond dissociation enthalpy (kcal/mol)
C-Si: CP(C)C(=O)C=C[CH]O + [SiH3]; 59.7
C-P: C[P]C + O=[C]C=CC(O)[SiH3]; 64.1
C-H: CP(C)C(=O)C=C[C](O)[SiH3] + hydrogen atom, [H]; 66.6
C-P: methyl radical, [CH3] + C[P]C(=O)C=CC(O)[SiH3]; 72.7
C-O: CP(C)C(=O)C=C[CH][SiH3] + hydroxyl radical, [OH]; 76.4
C-C: CP(C)[C]=O + [CH]=CC(O)[SiH3]; 91.0
Si-H: CP(C)C(=O)C=CC(O)[SiH2] + hydrogen atom, [H]; 92.4
C-C: [CH]=CC(=O)P(C)C + O[CH][SiH3]; 93.2
O-H: CP(C)C(=O)C=CC([O])[SiH3] + hydrogen atom, [H]; 96.5
C-H: [CH2]P(C)C(=O)C=CC(O)[SiH3] + hydrogen atom, [H]; 96.9
C-H: CP(C)C(=O)C=[C]C(O)[SiH3] + hydrogen atom, [H]; 105.3
C-H: CP(C)C(=O)[C]=CC(O)[SiH3] + hydrogen atom, [H]; 106.8

## CC(C)(O)CC1CC1

C-C: C[C](C)O + [CH2]C1CC1; 83.0
C-C: methyl radical, [CH3] + C[C](O)CC1CC1; 85.2
C-O: C[C](C)CC1CC1 + hydroxyl radical, [OH]; 96.8
C-H: CC(C)(O)[CH]C1CC1 + hydrogen atom, [H]; 98.6
C-C: [CH2]C(C)(C)O + [CH]1CC1; 99.4
C-H: [CH2]C(C)(O)CC1CC1 + hydrogen atom, [H]; 102.2
C-H: CC(C)(O)C[C]1CC1 + hydrogen atom, [H]; 105.5
O-H: CC(C)([O])CC1CC1 + hydrogen atom, [H]; 106.9
C-H: CC(C)(O)CC1[CH]C1 + hydrogen atom, [H]; 108.6

## COC1CCN(Cl)CC1

Cl-N: COC1CC[N]CC1 + chlorine atom, [Cl]; 59.3
C-O: methyl radical, [CH3] + [O]C1CCN(Cl)CC1; 84.4
C-O: methoxy radical, C[O] + ClN1CC[CH]CC1; 86.6
C-H: CO[C]1CCN(Cl)CC1 + hydrogen atom, [H]; 95.3
C-H: [CH2]OC1CCN(Cl)CC1 + hydrogen atom, [H]; 95.7
C-H: COC1[CH]CN(Cl)CC1 + hydrogen atom, [H]; 100.8

## COC(=O)c1cccc(NC(=O)CC(C)=O)c1

C-C: [CH2]C(=O)Nc1cccc(C(=O)OC)c1 + acetyl radical, C[C]=O; 81.2
C-C: COC(=O)c1cccc(N[C]=O)c1 + [CH2]C(C)=O; 83.2
C-C: COC(=O)c1cccc(NC(=O)C[C]=O)c1 + methyl radical, [CH3]; 86.7
C-N: COC(=O)c1cccc([NH])c1 + CC(=O)C[C]=O; 87.1
C-O: methyl radical, [CH3] + CC(=O)CC(=O)Nc1cccc(C([O])=O)c1; 87.4
C-H: COC(=O)c1cccc(NC(=O)[CH]C(C)=O)c1 + hydrogen atom, [H]; 90.5
C-H: [CH2]C(=O)CC(=O)Nc1cccc(C(=O)OC)c1 + hydrogen atom, [H]; 96.3
C-H: [CH2]OC(=O)c1cccc(NC(=O)CC(C)=O)c1 + hydrogen atom, [H]; 99.2
N-H: COC(=O)c1cccc([N]C(=O)CC(C)=O)c1 + hydrogen atom, [H]; 99.8
C-O: methoxy radical, C[O] + CC(=O)CC(=O)Nc1cccc([C]=O)c1; 100.5
C-C: CO[C]=O + CC(=O)CC(=O)Nc1c[c]ccc1; 107.7
C-H: COC(=O)c1c[c]cc(NC(=O)CC(C)=O)c1 + hydrogen atom, [H]; 112.8
C-N: COC(=O)c1c[c]ccc1 + CC(=O)CC([NH])=O; 113.1
C-H: COC(=O)c1cc[c]c(NC(=O)CC(C)=O)c1 + hydrogen atom, [H]; 113.3
C-H: COC(=O)c1[c]ccc(NC(=O)CC(C)=O)c1 + hydrogen atom, [H]; 114.3
C-H: COC(=O)c1[c]c(NC(=O)CC(C)=O)ccc1 + hydrogen atom, [H]; 114.5

## C#Cc1cc(C=O)nc(C(=O)O)n1

C-C: C#Cc1c[c]nc(C(=O)O)n1 + formyl radical, [CH]=O; 92.1
C-C: C#Cc1cc(C=O)n[c]n1 + O=[C]O; 98.5
C-O: C#Cc1cc(C=O)nc([C]=O)n1 + hydroxyl radical, [OH]; 109.8
O-H: C#Cc1cc(C=O)nc(C([O])=O)n1 + hydrogen atom, [H]; 110.8
C-H: C#Cc1[c]c(C=O)nc(C(=O)O)n1 + hydrogen atom, [H]; 117.9
C-C: [C]#C + O=Cc1c[c]nc(C(=O)O)n1; 133.9
C-H: [C]#Cc1cc(C=O)nc(C(=O)O)n1 + hydrogen atom, [H]; 134.6

## CC(C)(CCN)[N+](=O)[O-]

C-N: C[C](C)CCN + O=[N+][O-]; 62.8
C-C: [CH2]C(C)(C)[N+](=O)[O-] + [CH2]N; 83.7
C-C: methyl radical, [CH3] + C[C](CCN)[N+](=O)[O-]; 83.8
C-C: C[C](C)[N+](=O)[O-] + [CH2]CN; 84.1
C-N: [CH2]CC(C)(C)[N+](=O)[O-] + amino radical, [NH2]; 85.9
C-H: CC(C)(C[CH]N)[N+](=O)[O-] + hydrogen atom, [H]; 90.7
C-H: CC(C)([CH]CN)[N+](=O)[O-] + hydrogen atom, [H]; 99.4
N-H: CC(C)(CC[NH])[N+](=O)[O-] + hydrogen atom, [H]; 100.7
C-H: [CH2]C(C)(CCN)[N+](=O)[O-] + hydrogen atom, [H]; 103.2